Conformers (calculated, gas phase, atoms numbered as in the SMILES, hydrogens last, ±0.1 kcal/mol)

CC(=O)[C@@H]1CC[C@@H]2CO[C@H](S)CC[C@H]2C1

conformer  shape                                                                                              energy above the lowest (kcal/mol)
1          C1-C2-C4-C5 -50°; O9-C10-S11-H28 62°; C2 on C4 axial; C8 on C7 equatorial; C13 on C14 equatorial   0.00
2          C1-C2-C4-C5 175°; O9-C10-S11-H28 61°; C2 on C4 axial; C8 on C7 equatorial; C13 on C14 equatorial   0.02
3          C1-C2-C4-C5 -51°; O9-C10-S11-H28 -93°; C2 on C4 axial; C8 on C7 equatorial; C13 on C14 equatorial  1.32
4          C1-C2-C4-C5 -70°; O9-C10-S11-H28 -91°; C2 on C4 axial; C8 on C7 equatorial; C13 on C14 equatorial  2.00
5          C1-C2-C4-C5 -48°; O9-C10-S11-H28 -76°; C2 on C4 axial; C8 on C7 equatorial; C13 on C14 equatorial  4.33

CN(C)[C@@H]1CCC[C@@H]2[C@H](C1)C[C@H]2Br

conformer  shape             energy above the lowest (kcal/mol)
1          C1-N2-C4-C5 70°   0.00
2          C1-N2-C4-C5 -71°  0.14
3          C1-N2-C4-C5 179°  0.96
4          C1-N2-C4-C5 76°   1.49
5          C1-N2-C4-C5 -71°  1.53